Computed conformers of C=C[C@@H](OC(=O)CF)c1ccc(C#N)cc1 (gas phase, atoms numbered as in the SMILES, hydrogens last, ±0.4 kJ/mol)

conformer: shape | relative energy (kJ/mol)
1: C1-C2-C3-O4 -1°; C2-C3-O4-C5 -157°; C3-O4-C5-O6 1°; O4-C5-C7-F8 -6°; C2-C3-C9-C10 128° | 0.0
2: C1-C2-C3-O4 -132°; C2-C3-O4-C5 -156°; C3-O4-C5-O6 3°; O4-C5-C7-F8 4°; C2-C3-C9-C10 107° | 1.9
3: C1-C2-C3-O4 123°; C2-C3-O4-C5 -159°; C3-O4-C5-O6 2°; O4-C5-C7-F8 6°; C2-C3-C9-C10 -79° | 2.7
4: C1-C2-C3-O4 -122°; C2-C3-O4-C5 -83°; C3-O4-C5-O6 0°; O4-C5-C7-F8 -4°; C2-C3-C9-C10 91° | 3.0
5: C1-C2-C3-O4 122°; C2-C3-O4-C5 -158°; C3-O4-C5-O6 2°; O4-C5-C7-F8 -176°; C2-C3-C9-C10 113° | 3.2